## Bond lengths and angles of C[Si](C)(C)[C@H]1CCSc2[nH]nnc21, calculated (isolated molecules, atoms numbered as in the SMILES, hydrogens last)

bond,length (Å)
C1-Si2,1.866
Si2-C3,1.862
Si2-C4,1.872
Si2-C5,1.902
C5-C6,1.537
C6-C7,1.528
C7-S8,1.816
S8-C9,1.736
C9:N10,1.351
N10:N11,1.347
N11:N12,1.301
N12:C13,1.365
C13-C5,1.492
C13:C9,1.376

angle,value (degrees)
C1-Si2-C3,111.0
C1-Si2-C4,109.9
C1-Si2-C5,108.7
C3-Si2-C4,109.6
C3-Si2-C5,110.0
C4-Si2-C5,107.6
Si2-C5-C6,111.7
Si2-C5-C13,111.9
C6-C5-C13,109.5
C5-C6-C7,113.6
C6-C7-S8,112.9
C7-S8-C9,95.0
S8-C9-N10,126.5
S8-C9-C13,129.2